Enthalpies of isomers (computed, isolated molecules, 298.15 K)

**C15H25N5O (±0.3 kcal/mol)**

isomer: ΔH relative to the lowest isomer listed (kcal/mol)
CN(C)C1(N(C)[C@@]2(CO)CC[C@H]2/C=N\c2ncc[nH]2)CC1: 3.3
CN(C)C1(N(C)[C@@]2(CO)CC[C@@H]2/C=N\c2ncc[nH]2)CC1: 1.7
CN(C)C1(N(C)[C@@]2(CO)CC[C@H]2/C=N/c2ncc[nH]2)CC1: 1.2
CN(C)C1(N(C)[C@@]2(CO)CC[C@@H]2/C=N/c2ncc[nH]2)CC1: 0.0

**C12H16ClN3O (±0.3 kcal/mol)**

CCO[C@@]1(Cc2ccnnn2)[C@@H](Cl)[C@@H]2CC[C@@H]21: 3.4
CCO[C@]1(Cc2ccnnn2)[C@@H]2CC[C@@H]2[C@@H]1Cl: 1.7
CCO[C@@]1(Cc2ccnnn2)[C@H](Cl)[C@H]2CC[C@H]21: 0.0

**C11H16O2Si (±0.6 kcal/mol)**

COc1ccc([C@@H](C[SiH3])CC=O)cc1: 46.9
O=C(CCc1ccccc1)C[C@@H](O)[SiH3]: 35.2
Cc1ccc([C@@H](O)CC(=O)C[SiH3])cc1: 26.8
CC(=O)O[C@@H](C[SiH3])Cc1ccccc1: 18.5
CC(=O)O[C@@H](C[SiH3])c1ccc(C)cc1: 17.9
C[Si](C)(C)O/C=C\Oc1ccccc1: 0.0

**C12H14N2O (±0.2 kcal/mol)**

CC(=O)N/N=C\C=C/c1ccc(C)cc1: 4.5
CC(=O)N/N=C/C=C\c1ccc(C)cc1: 2.6
CC(=O)N/N=C\C=C\c1ccc(C)cc1: 2.2
CC(=O)N/N=C/C=C/c1ccc(C)cc1: 0.0

**C8H15F3Si (±0.2 kcal/mol)**

C[Si](C)(C)[C@@H]1CC[C@@H]1C(F)(F)F: 1.6
C[Si](C)(C)[C@@H]1CC[C@H]1C(F)(F)F: 0.0

**C5H7NO4S (±0.5 kcal/mol)**

COc1cc(S(C)(=O)=O)no1: 26.8
O=C(O)[C@@H]1CSC[C@H]1[N+](=O)[O-]: 14.7
COc1coc(S(N)(=O)=O)c1: 7.7
CS(=O)(=O)COc1cocn1: 3.0
COc1ncc(S(C)(=O)=O)o1: 0.0